**Reaction energies (calculated, gas phase, 298.15 K, ±0.6 kcal/mol)**

reaction: ΔH (kcal/mol) | ΔG (kcal/mol)
CC(C)(C)C(N)=O + C (methane) -> CC(C)C (isobutane) + CC(N)=O (acetamide): 3.1 | 1.1
CC(C)(C)CC(C)(C)Br + N (ammonia) -> CC(C)(C)CC(C)(C)N + Br (hydrogen bromide): 5.3 | 5.9
CC(C)(C)CC(C)(C)C + C (methane) -> 2 CC(C)(C)C (neopentane): -4.7 | -5.0
CC(C)(C)CC(C)(C)C(C)(C)C + ClCl (chlorine) -> CC(C)(CCl)CC(C)(C)C(C)(C)C + Cl (hydrogen chloride): -29.8 | -28.9
CC(C)(C)CC(C)(C)C(N)=O + C (methane) -> CC(C)CC(C)(C)C + CC(N)=O (acetamide): 2.8 | -1.4
CC(C)(C)CC(C)(C)C1CC1 + [H][H] (hydrogen) -> CC(C)C(C)(C)CC(C)(C)C: -34.6 | -26.7